**Reaction thermochemistry, computed (gas phase, 298.15 K, ±0.6 kcal/mol)**

| reaction | type | reaction enthalpy (kcal/mol) | Gibbs energy of reaction (kcal/mol) |
| --- | --- | --- | --- |
| C=CC1CCN(C=O)C1 + C (methane) -> C=C (ethylene) + CC1CCN(C=O)C1 | exchange of groups with methane | 4.8 | 4.1 |
| C=CC1CCN(C=O)C1 + C=CC=C (1,3-butadiene) -> O=CN1CCC(C2CC=CCC2)C1 | Diels-Alder reaction with 1,3-butadiene | -39.8 | -24.7 |
| C=CC1CCN(CN)C1 + C (methane) -> C=C (ethylene) + CC1CCN(CN)C1 | exchange of groups with methane | 5.2 | 4.5 |
| C=CC1CCN(CN)C1 + C=CC=C (1,3-butadiene) -> NCN1CCC(C2CC=CCC2)C1 | Diels-Alder reaction with 1,3-butadiene | -39.1 | -23.9 |
| C=CC1CCN(Cl)C1 + ClCl (chlorine) -> C=CC1CCN(Cl)C1Cl + Cl (hydrogen chloride) | chlorination of a saturated carbon | -32.5 | -31.9 |
| C=CC1CCN(Cl)C1 + [H][H] (hydrogen) -> CCC1CCN(Cl)C1 | hydrogenation of the C=C bond | -30.3 | -21.5 |
| C=CN1CCC(C)C1 + BrBr (bromine) -> CC1CCN(C(Br)CBr)C1 | addition of bromine to the C=C bond | -31.4 | -20.1 |
| C=CN1CCC(C)C1 + Br (hydrogen bromide) -> CC1CCN(C(C)Br)C1 | addition of hydrogen bromide to the C=C bond | -21.1 | -10.2 |